Calculated conformers (gas phase, atoms numbered as in the SMILES, hydrogens last, from a machine-learned potential, ±0.1 kcal/mol)

CSC=C=CC(N)=O:

| conformer | shape | energy above the lowest (kcal/mol) |
| --- | --- | --- |
| 1 | C1-S2-C3-C4 -1°; C4-C5-C6-N7 -3°; C5-C6-N7-H14 173° | 0.00 |
| 2 | C1-S2-C3-C4 -9°; C4-C5-C6-N7 171°; C5-C6-N7-H14 -15° | 2.18 |
| 3 | C1-S2-C3-C4 -150°; C4-C5-C6-N7 -1°; C5-C6-N7-H14 -172° | 2.82 |
| 4 | C1-S2-C3-C4 175°; C4-C5-C6-N7 0°; C5-C6-N7-H14 -9° | 2.94 |

15
CSC=C=CC(N)=O conformer 1, 0.00 kcal/mol
C 0.781 -1.194 1.889
S 2.326 -0.595 1.199
C 1.798 -0.160 -0.415
C 0.584 -0.299 -0.884
C -0.656 -0.385 -1.302
C -1.664 0.703 -1.125
N -1.242 1.801 -0.444
O -2.798 0.577 -1.547
H 0.998 -1.485 2.914
H 0.027 -0.409 1.883
H 0.421 -2.055 1.331
H 2.587 0.247 -1.036
H -1.031 -1.263 -1.813
H -1.861 2.589 -0.409
H -0.268 1.929 -0.240

15
CSC=C=CC(N)=O conformer 2, 2.18 kcal/mol
C -0.968 1.526 1.732
S -2.455 0.521 1.650
C -2.028 -0.539 0.323
C -0.976 -0.403 -0.438
C 0.130 -0.279 -1.132
C 1.411 -0.869 -0.640
N 2.427 -0.821 -1.549
O 1.556 -1.314 0.480
H -1.082 2.171 2.600
H -0.097 0.886 1.853
H -0.863 2.135 0.838
H -2.713 -1.364 0.177
H 0.135 0.266 -2.070
H 2.244 -0.624 -2.515
H 3.280 -1.292 -1.309

15
CSC=C=CC(N)=O conformer 3, 2.82 kcal/mol
C 1.488 -2.802 -0.312
S -0.059 -2.247 0.428
C -0.415 -0.908 -0.657
C -1.076 0.157 -0.279
C -1.709 1.235 0.111
C -1.019 2.473 0.585
N 0.339 2.427 0.609
O -1.658 3.457 0.905
H 1.777 -3.705 0.219
H 1.343 -3.042 -1.363
H 2.268 -2.055 -0.199
H -0.124 -1.031 -1.695
H -2.789 1.292 0.112
H 0.817 3.197 1.039
H 0.817 1.553 0.499

15
CSC=C=CC(N)=O conformer 4, 2.94 kcal/mol
C 1.317 2.995 -0.811
S -0.045 1.842 -1.053
C 0.186 0.835 0.371
C -0.628 -0.129 0.718
C -1.411 -1.138 1.011
C -1.209 -2.522 0.481
N -0.139 -2.696 -0.335
O -1.965 -3.423 0.791
H 2.272 2.476 -0.821
H 1.281 3.686 -1.648
H 1.194 3.551 0.115
H 1.063 1.050 0.971
H -2.267 -1.029 1.663
H 0.386 -1.909 -0.667
H -0.037 -3.586 -0.786

OC[C@H](Cc1ccc(F)cc1)c1ccc(F)cc1:

| conformer | shape | energy above the lowest (kcal/mol) |
| --- | --- | --- |
| 1 | H19-O1-C2-C3 -56°; O1-C2-C3-C4 -177°; C2-C3-C4-C5 175°; C3-C4-C5-C6 96°; C2-C3-C12-C13 -125° | 0.00 |
| 2 | H19-O1-C2-C3 68°; O1-C2-C3-C4 60°; C2-C3-C4-C5 64°; C3-C4-C5-C6 -98°; C2-C3-C12-C13 -93° | 0.29 |
| 3 | H19-O1-C2-C3 -176°; O1-C2-C3-C4 -59°; C2-C3-C4-C5 -64°; C3-C4-C5-C6 90°; C2-C3-C12-C13 -145° | 0.68 |
| 4 | H19-O1-C2-C3 -71°; O1-C2-C3-C4 -60°; C2-C3-C4-C5 170°; C3-C4-C5-C6 -87°; C2-C3-C12-C13 56° | 0.86 |
| 5 | H19-O1-C2-C3 -177°; O1-C2-C3-C4 -173°; C2-C3-C4-C5 173°; C3-C4-C5-C6 -84°; C2-C3-C12-C13 -123° | 1.71 |

COCC/C(=N/Cc1ccc(C#N)cc1)OC:

| conformer | shape | energy above the lowest (kcal/mol) |
| --- | --- | --- |
| 1 | C1-O2-C3-C4 169°; O2-C3-C4-C5 -62°; C3-C4-C5-N6 -77°; C5-N6-C7-C8 -82°; N6-C7-C8-C9 -69° | 0.00 |
| 2 | C1-O2-C3-C4 171°; O2-C3-C4-C5 -61°; C3-C4-C5-N6 -75°; C5-N6-C7-C8 -73°; N6-C7-C8-C9 -50° | 0.19 |
| 3 | C1-O2-C3-C4 101°; O2-C3-C4-C5 -61°; C3-C4-C5-N6 -83°; C5-N6-C7-C8 180°; N6-C7-C8-C9 -175° | 1.68 |
| 4 | C1-O2-C3-C4 81°; O2-C3-C4-C5 176°; C3-C4-C5-N6 4°; C5-N6-C7-C8 -81°; N6-C7-C8-C9 -66° | 2.10 |
| 5 | C1-O2-C3-C4 -75°; O2-C3-C4-C5 -174°; C3-C4-C5-N6 -94°; C5-N6-C7-C8 176°; N6-C7-C8-C9 -7° | 2.26 |

COCC/C(=N\Cc1ccc(C#N)cc1)OC:

| conformer | shape | energy above the lowest (kcal/mol) |
| --- | --- | --- |
| 1 | C1-O2-C3-C4 -178°; O2-C3-C4-C5 65°; C3-C4-C5-N6 -101°; C5-N6-C7-C8 172°; N6-C7-C8-C9 -177° | 0.00 |
| 2 | C1-O2-C3-C4 -82°; O2-C3-C4-C5 -63°; C3-C4-C5-N6 124°; C5-N6-C7-C8 -88°; N6-C7-C8-C9 -13° | 1.00 |
| 3 | C1-O2-C3-C4 178°; O2-C3-C4-C5 178°; C3-C4-C5-N6 -92°; C5-N6-C7-C8 -89°; N6-C7-C8-C9 -43° | 1.45 |
| 4 | C1-O2-C3-C4 180°; O2-C3-C4-C5 -179°; C3-C4-C5-N6 174°; C5-N6-C7-C8 -87°; N6-C7-C8-C9 -47° | 1.79 |

C/N=C\CC1CC1:

| conformer | shape | energy above the lowest (kcal/mol) |
| --- | --- | --- |
| 1 | N2-C3-C4-C5 -108°; C3-C4-C5-C6 -150° | 0.00 |
| 2 | N2-C3-C4-C5 -129°; C3-C4-C5-C6 83° | 0.10 |
| 3 | N2-C3-C4-C5 -94°; C3-C4-C5-C6 34° | 0.22 |

18
C/N=C\CC1CC1 conformer 1, 0.00 kcal/mol
C 0.484 1.042 -2.648
N 1.367 1.333 -1.525
C 1.281 0.615 -0.480
C 0.357 -0.540 -0.201
C -0.705 -0.152 0.801
C -1.273 -1.194 1.719
C -0.360 -0.128 2.262
H 0.832 0.160 -3.188
H 0.506 1.883 -3.334
H -0.551 0.871 -2.344
H 1.949 0.880 0.338
H 0.951 -1.354 0.224
H -0.099 -0.916 -1.115
H -1.389 0.616 0.465
H -2.321 -1.140 1.971
H -0.877 -2.196 1.633
H 0.642 -0.422 2.542
H -0.793 0.644 2.877

18
C/N=C\CC1CC1 conformer 2, 0.10 kcal/mol
C -1.129 2.457 -0.122
N -1.999 1.321 0.154
C -1.480 0.248 0.595
C -0.036 -0.063 0.882
C 0.377 -1.350 0.212
C 0.787 -1.314 -1.231
C 1.814 -1.566 -0.158
H -0.717 2.868 0.801
H -1.713 3.234 -0.607
H -0.297 2.195 -0.779
H -2.173 -0.572 0.788
H 0.088 -0.156 1.966
H 0.615 0.746 0.555
H -0.171 -2.228 0.529
H 0.505 -2.138 -1.867
H 0.797 -0.348 -1.715
H 2.510 -0.771 0.066
H 2.220 -2.562 -0.070

18
C/N=C\CC1CC1 conformer 3, 0.22 kcal/mol
C -2.211 0.623 0.717
N -1.674 1.039 -0.568
C -0.815 0.309 -1.156
C -0.226 -1.003 -0.704
C 1.086 -0.852 0.043
C 1.355 0.325 0.937
C 2.097 0.181 -0.365
H -3.211 0.218 0.561
H -1.610 -0.113 1.252
H -2.317 1.506 1.344
H -0.457 0.686 -2.113
H -0.051 -1.609 -1.595
H -0.939 -1.545 -0.084
H 1.499 -1.792 0.381
H 1.897 0.152 1.853
H 0.605 1.101 0.987
H 1.832 0.863 -1.159
H 3.141 -0.090 -0.331

CC#CCSC(=O)CN(C)C:

| conformer | shape | energy above the lowest (kcal/mol) |
| --- | --- | --- |
| 1 | C3-C4-S5-C6 179°; C4-S5-C6-O7 1°; S5-C6-C8-N9 -26°; C6-C8-N9-C10 158° | 0.00 |
| 2 | C3-C4-S5-C6 -180°; C4-S5-C6-O7 4°; S5-C6-C8-N9 -158°; C6-C8-N9-C10 59° | 1.87 |
| 3 | C3-C4-S5-C6 -81°; C4-S5-C6-O7 -4°; S5-C6-C8-N9 -109°; C6-C8-N9-C10 -68° | 1.94 |
| 4 | C3-C4-S5-C6 -177°; C4-S5-C6-O7 1°; S5-C6-C8-N9 -112°; C6-C8-N9-C10 61° | 2.01 |
| 5 | C3-C4-S5-C6 180°; C4-S5-C6-O7 4°; S5-C6-C8-N9 -166°; C6-C8-N9-C10 -169° | 2.60 |